## Calculated electron affinities of radicals (gas phase, 298.15 K, ±0.03 eV)

| radical | anion | electron affinity (eV) |
| --- | --- | --- |
| COC(=O)[CH]C=Cc1cccc(C(=O)O)c1 | COC(=O)[CH-]C=Cc1cccc(C(=O)O)c1 | 2.145 |
| COC(=O)CC=Cc1cccc(C([O])=O)c1 | COC(=O)CC=Cc1cccc(C(=O)[O-])c1 | 3.666 |